**Isomers (calculated, gas phase, 298.15 K, ±1.1 kJ/mol)**

C15H28N4:

isomer	relative enthalpy (kJ/mol)
C[C@H](CN(C)C)[C@H]1CCCCN[C@H]1Cn1ccnc1	15.0
C[C@H](CN(C)C)[C@@H]1CCCCN[C@@H]1Cn1ccnc1	6.8
C[C@H](CN(C)C)[C@@H]1CCCCN[C@H]1Cn1ccnc1	2.2
C[C@H](CN(C)C)[C@H]1CCCCN[C@@H]1Cn1ccnc1	0.0

C8H17N3OS:

isomer	relative enthalpy (kJ/mol)
CN[C@H]1C[C@H]2[C@H]1OCN2[C@H](N)SC	134.9
CN[C@H]1C[C@H]2[C@H]1OCN2[C@@H](N)SC	132.8
CN[C@H]1C[C@@H]2[C@H]1OCN2[C@H](N)SC	1.5
CN[C@H]1C[C@H]2[C@@H]1OCN2[C@@H](N)SC	0.0